Bond lengths and angles (computed, isolated molecules, atoms numbered as in the SMILES, hydrogens last)

**N#Cc1ccc([C@@H](N)CCF)cc1**

bond,length (Å)
N1#C2,1.158
C2-C3,1.434
C3:C4,1.397
C4:C5,1.387
C5:C6,1.396
C6-C7,1.510
C7-N8,1.463
C7-C9,1.530
C9-C10,1.507
C10-F11,1.394
C6:C12,1.394
C12:C13,1.388
C13:C3,1.395

angle,value (degrees)
N1-C2-C3,179.8
C2-C3-C4,119.9
C2-C3-C13,120.0
C4-C3-C13,120.1
C3-C4-C5,119.8
C4-C5-C6,120.6
C5-C6-C7,120.6
C5-C6-C12,119.2
C7-C6-C12,120.2
C6-C7-N8,109.9
C6-C7-C9,111.0
N8-C7-C9,107.7
C7-C9-C10,113.9
C9-C10-F11,109.8

**O=C(CC(F)(F)F)/N=C\c1ccncc1**

bond,length (Å)
O1=C2,1.208
C2-C3,1.521
C3-C4,1.508
C4-F5,1.335
C4-F6,1.339
C4-F7,1.336
C2-N8,1.389
N8=C9,1.270
C9-C10,1.475
C10:C11,1.394
C11:C12,1.388
C12:N13,1.335
N13:C14,1.336
C14:C15,1.390
C15:C10,1.394

angle,value (degrees)
O1-C2-C3,121.8
O1-C2-N8,123.5
C3-C2-N8,114.1
C2-C3-C4,113.1
C3-C4-F5,110.6
C3-C4-F6,112.2
C3-C4-F7,111.8
F5-C4-F6,107.3
F5-C4-F7,107.5
F6-C4-F7,107.2
C2-N8-C9,128.2
N8-C9-C10,129.6
C9-C10-C11,117.5
C9-C10-C15,124.6